Geometry, computed (isolated molecules, Å, at the energy minimum):

CC(=O)[C@H]1CC[C@H]2NCO[C@@H](C(=O)O[C@]34C[C@H]3CCCS4)[C@@H]21, C16H23NO4S:

45
C16H23NO4S
C 1.001 0.216 -3.204
C 0.281 0.796 -2.014
O -0.915 0.672 -1.864
C 1.143 1.586 -1.055
C 1.478 2.990 -1.674
C 1.114 4.025 -0.591
C 1.191 3.207 0.682
N 0.557 3.736 1.870
C 0.693 2.747 2.929
O 0.028 1.557 2.593
C 0.574 0.940 1.445
C -0.193 -0.348 1.231
O -1.201 -0.663 1.792
O 0.446 -1.110 0.307
C -0.148 -2.386 0.095
C -0.196 -2.849 -1.330
C -1.459 -2.414 -0.622
C -2.609 -3.310 -0.223
C -2.250 -4.477 0.689
C -1.433 -4.010 1.884
S 0.242 -3.561 1.374
C 0.487 1.917 0.278
H 1.559 0.996 -3.723
H 1.728 -0.522 -2.859
H 0.294 -0.249 -3.884
H 2.071 1.031 -0.901
H 0.917 3.165 -2.591
H 2.535 3.045 -1.927
H 1.781 4.886 -0.599
H 0.091 4.381 -0.717
H 2.253 2.958 0.873
H 0.988 4.604 2.165
H 0.223 3.116 3.836
H 1.753 2.513 3.130
H 1.626 0.673 1.618
H 0.181 -2.184 -2.092
H -0.009 -3.901 -1.482
H -1.766 -1.418 -0.917
H -3.107 -3.677 -1.122
H -3.328 -2.681 0.305
H -1.687 -5.243 0.151
H -3.175 -4.940 1.038
H -1.898 -3.155 2.374
H -1.296 -4.808 2.612
H -0.569 2.147 0.116

Rotational constants (GHz): 0.479, 0.185, 0.150

CC(=O)[C@H]1CC[C@H]2S[C@@H]2C1, C8H12OS:

22
C8H12OS
C 2.422 -0.217 1.551
C 1.375 0.452 0.694
O 1.647 1.404 -0.006
C -0.033 -0.113 0.769
C -1.095 0.981 0.438
C -1.424 1.256 -1.061
C -1.572 -0.153 -1.556
S -1.174 -1.164 -3.009
C -0.263 -0.831 -1.481
C -0.083 -1.421 -0.114
H 3.414 0.065 1.214
H 2.286 0.122 2.579
H 2.313 -1.300 1.551
H -0.189 -0.420 1.807
H -2.027 0.680 0.923
H -0.773 1.907 0.915
H -2.328 1.860 -1.128
H -0.606 1.776 -1.555
H -2.340 -0.682 -0.998
H 0.553 -0.158 -1.725
H -0.932 -2.040 0.173
H 0.829 -2.004 0.020

Rotational constants (GHz): 2.152, 0.772, 0.694

CC(=O)[C@H]1CC[C@@H]2S[C@@H]2C1, C8H12OS:

22
C8H12OS
C -1.614 -2.172 0.108
C -1.397 -0.679 0.089
O -2.088 0.050 -0.591
C -0.266 -0.135 0.948
C 1.087 -0.628 0.411
C 1.266 -0.202 -1.040
C 1.035 1.277 -1.241
S 2.045 2.453 -0.285
C 0.260 2.052 -0.243
C -0.299 1.389 1.007
H -0.751 -2.681 -0.322
H -2.501 -2.418 -0.468
H -1.721 -2.527 1.132
H -0.408 -0.538 1.955
H 1.166 -1.712 0.493
H 1.878 -0.197 1.025
H 2.258 -0.474 -1.401
H 0.544 -0.732 -1.669
H 0.916 1.581 -2.273
H -0.346 2.852 -0.646
H -1.328 1.721 1.133
H 0.265 1.720 1.878

Rotational constants (GHz): 2.439, 0.806, 0.749

CC(=O)[C@H]1CC[C@H]2SCC[C@]21Oc1ccccc1, C15H18O2S:

36
C15H18O2S
C 1.467 1.590 2.628
C 0.701 0.306 2.800
O 0.009 0.090 3.772
C 0.837 -0.704 1.679
C 0.513 -2.142 2.057
C 0.332 -2.797 0.696
C -0.496 -1.775 -0.083
S -2.284 -1.923 0.233
C -2.347 -0.477 1.333
C -1.297 0.469 0.782
C -0.057 -0.367 0.442
O 0.823 0.323 -0.450
C 0.427 0.742 -1.693
C -0.750 0.384 -2.348
C -0.992 0.876 -3.630
C -0.084 1.710 -4.265
C 1.091 2.060 -3.602
C 1.346 1.582 -2.328
H 1.138 2.327 3.355
H 1.355 1.964 1.610
H 2.528 1.384 2.776
H 1.860 -0.654 1.299
H 1.301 -2.594 2.657
H -0.409 -2.184 2.637
H 1.303 -2.914 0.208
H -0.150 -3.771 0.734
H -0.338 -1.859 -1.155
H -3.348 -0.057 1.285
H -2.132 -0.765 2.360
H -1.061 1.263 1.491
H -1.671 0.941 -0.123
H -1.485 -0.258 -1.887
H -1.909 0.595 -4.129
H -0.285 2.084 -5.258
H 1.811 2.709 -4.079
H 2.253 1.843 -1.802

Rotational constants (GHz): 0.618, 0.297, 0.242

CC(=O)[C@H]1CC[C@H]2SCC[C@@]21Oc1ccccc1, C15H18O2S:

36
C15H18O2S
C -1.934 -2.301 -0.662
C -0.591 -2.044 -1.287
O 0.303 -2.865 -1.225
C -0.319 -0.715 -1.964
C -1.527 0.108 -2.494
C -1.202 1.609 -2.231
C 0.268 1.554 -1.856
S 1.095 2.830 -0.888
C 2.235 1.590 -0.138
C 1.845 0.196 -0.666
C 0.377 0.280 -1.020
O -0.490 0.463 0.117
C -0.091 0.183 1.400
C -0.247 1.204 2.334
C 0.062 0.972 3.668
C 0.536 -0.272 4.074
C 0.686 -1.286 3.136
C 0.366 -1.071 1.798
H -2.217 -1.462 -0.026
H -1.890 -3.220 -0.086
H -2.693 -2.395 -1.440
H 0.379 -0.934 -2.773
H -1.675 -0.090 -3.554
H -2.445 -0.167 -1.983
H -1.789 1.989 -1.399
H -1.389 2.231 -3.103
H 0.850 1.383 -2.765
H 2.119 1.646 0.942
H 3.261 1.838 -0.394
H 2.386 -0.028 -1.585
H 2.087 -0.577 0.058
H -0.599 2.166 1.991
H -0.059 1.768 4.390
H 0.784 -0.450 5.110
H 1.046 -2.259 3.441
H 0.472 -1.872 1.080

Rotational constants (GHz): 0.508, 0.394, 0.277